Enthalpies of isomers, calculated (gas phase, 298.15 K)

C6H6ClN5O3 (±0.7 kcal/mol)

isomer: ΔH relative to the lowest isomer listed (kcal/mol)
- CC(=O)NNc1cnc(Cl)c([N+](=O)[O-])n1: 32.5
- NC(=O)NCc1nc([N+](=O)[O-])ncc1Cl: 0.0

C9H17Cl2NO (±0.2 kcal/mol)

- CC(C)[C@H]1C[C@H](CO)[C@@H](Cl)N[C@H]1Cl: 0.2
- CC(C)[C@H]1C[C@H](CO)[C@H](Cl)N[C@@H]1Cl: 0.6
- CC(C)[C@H]1C[C@H](CO)[C@H](Cl)N[C@H]1Cl: 0.0
- CC(C)[C@H]1C[C@H](CO)[C@@H](Cl)N[C@@H]1Cl: 5.0

C10H8F3NO2 (±0.7 kcal/mol)

- O=C(CC(F)F)O/N=C/c1ccc(F)cc1: 49.1
- O=[N+]([O-])[C@H]1C[C@@H]1c1ccc(C(F)(F)F)cc1: 85.2
- CC(=O)O/N=C/c1ccc(C(F)(F)F)cc1: 36.6
- N=C(Cc1ccc(C(F)(F)F)cc1)C(=O)O: 0.0
- COc1c(C(F)(F)F)ccc2nc(C)oc12: 17.4
- O=Cc1cccc(C(=O)NCC(F)(F)F)c1: 0.3

C13H20O3 (±0.3 kcal/mol)

- CC(C)(C)C[C@H](O)[C@H](O)Oc1ccccc1: 0.0
- CC(C)(C)C[C@H](O)[C@@H](O)Oc1ccccc1: 0.0